**Computed bonds broken and formed (isolated molecules, 298.15 K, bond dissociation enthalpies in kJ/mol, ±2 kJ/mol)**

C=CSC(C=C)C(=O)O + [H][H] -> O=CO + C=CCSC=C; broken C-C in C=CSC(C=C)C(=O)O 299.3, H-H in [H][H] 435.4; formed C-H in O=CO 411.6, C-H in C=CCSC=C 344.3; ΔH 734.7 - 755.9 = -21.2 kJ/mol